**Computed bonds broken and formed (isolated molecules, 298.15 K, bond dissociation enthalpies in kJ/mol, ±2 kJ/mol)**

CCc1ccc2c(F)c[nH]c2c1 + F (hydrogen fluoride) -> CCF + Fc1c[nH]c2ccccc12: ΔH 52 kJ/mol
  broken: C-C in CCc1ccc2c(F)c[nH]c2c1 428, F-H in F (hydrogen fluoride) 570
  formed: C-F in CCF 473, C-H in Fc1c[nH]c2ccccc12 473

CCc1ccc2c(NC(C)=O)c[nH]c2c1 + [H][H] (hydrogen) -> CCc1ccc2c(N)c[nH]c2c1 + CC=O (acetaldehyde): ΔH 47 kJ/mol
  broken: N-C in CCc1ccc2c(NC(C)=O)c[nH]c2c1 331, H-H in [H][H] (hydrogen) 435
  formed: N-H in CCc1ccc2c(N)c[nH]c2c1 346, C-H in CC=O (acetaldehyde) 373

CN(C)c1c[nH]c2cc(Br)ccc12 + Cl (hydrogen chloride) -> CN(C)c1c[nH]c2cc(Cl)ccc12 + Br (hydrogen bromide): ΔH 5 kJ/mol
  broken: C-Br in CN(C)c1c[nH]c2cc(Br)ccc12 346, Cl-H in Cl (hydrogen chloride) 431
  formed: C-Cl in CN(C)c1c[nH]c2cc(Cl)ccc12 407, Br-H in Br (hydrogen bromide) 365

CN(C)c1c[nH]c2cc(CO)ccc12 + Cl (hydrogen chloride) -> CN(CCl)c1c[nH]c2cc(CO)ccc12 + [H][H] (hydrogen): ΔH 41 kJ/mol
  broken: C-H in CN(C)c1c[nH]c2cc(CO)ccc12 385, Cl-H in Cl (hydrogen chloride) 431
  formed: C-Cl in CN(CCl)c1c[nH]c2cc(CO)ccc12 340, H-H in [H][H] (hydrogen) 435